Torsional profiles (calculated, gas phase, the rest relaxed at each angle, atoms numbered as in the SMILES, hydrogens last, machine-learned potential, ±0.1 kcal/mol)

**C[Si](C)(C)/C=C/S**

C1-Si2-C5-C6 angle (degrees): energy (kcal/mol)
0: 0.0
60: 1.3
120: 0.0
180: 1.3
240: 0.0
300: 1.3

**N#CCc1ncccc1C(F)(F)F**

C2-C3-C4-N5 angle (degrees): energy (kcal/mol)
0: 0.6
60: 0.4
120: 1.2
180: 5.3
240: 1.2
300: 0.4

**O=C(O)c1cncs1**

O1-C2-C4-C5 angle (degrees): energy (kcal/mol)
0: 0.2
60: 4.9
120: 4.5
180: 0.0
240: 4.5
300: 4.9